Tautomeric equilibria, computed (isolated molecules, 298.15 K, ±0.3 to 0.8 kcal/mol):

tautomer A: tautomer B, ΔH (A to B) (kcal/mol), ΔG (A to B) (kcal/mol)
O=COc1cnc[nH]1: O=COc1c[nH]cn1, -3.4, -3.4
O=CSc1cc[nH]n1: O=CSc1ccn[nH]1, -0.4, 0.1
O=CC1C(=Nc2nc[nH]n2)C=Cc2cccnc21: O=Cc1c(Nc2ncn[nH]2)ccc2cccnc12, -25.4, -24.9
O=Cc1c2[nH]cccc-2ccc1=Nc1nnc[nH]1: O=Cc1c(Nc2ncn[nH]2)ccc2cccnc12, -16.7, -16.8
O=CC1C(=Nc2ncn[nH]2)C=Cc2cccnc21: O=Cc1c(Nc2ncn[nH]2)ccc2cccnc12, -21.3, -20.8
OC=C1C(=Nc2nnc[nH]2)C=Cc2cccnc21: O=Cc1c(Nc2ncn[nH]2)ccc2cccnc12, -15.1, -15.4
O=CC1C=NN=N1: O=Cc1c[nH]nn1, -29.1, -28.3
O=Cc1cn[nH]n1: O=Cc1c[nH]nn1, 2.7, 2.7
OC=C1C=NN=N1: O=Cc1c[nH]nn1, -20.7, -20.9
O=Cc1cnn[nH]1: O=Cc1c[nH]nn1, -0.5, -0.5
OC=C1C=CN=C1: O=Cc1cc[nH]c1, -20.9, -20.9
O=CC1C=CN=C1: O=Cc1cc[nH]c1, -23.0, -22.4
O=CC1C=CN=C1Cl: O=Cc1cc[nH]c1Cl, -19.7, -19.3
OC=C1C=CN=C1Cl: O=Cc1cc[nH]c1Cl, -15.0, -15.4